# Tautomers, computed (gas phase, 298.15 K, machine-learned potential, ±0.02 eV)

tautomer A: tautomer B | ΔH (A to B) (eV) | ΔG (A to B) (eV) | B at equilibrium (%)
CC(C)CC(=O)N(C)C=[N+]([O-])O: CC(C)CC(=O)N(C)C[N+](=O)[O-] | -0.626 | -0.607 | >99
CC(C)C=C(O)N(C)C[N+](=O)[O-]: CC(C)CC(=O)N(C)C[N+](=O)[O-] | -0.996 | -0.989 | >99
CC(C)C=C(O)N(C)C=[N+]([O-])O: CC(C)CC(=O)N(C)C[N+](=O)[O-] | -1.612 | -1.594 | >99